## Enthalpies of isomers (calculated, isolated molecules, 298.15 K, ±0.3 kcal/mol)

### C6H13O2P

isomer,enthalpy above the lowest of these (kcal/mol)
CC(=O)CCP(C)(C)=O,0.0
CP(C)(=O)[C@H]1CCCO1,13.8
CC(=O)O[P@H]CC(C)C,20.6
CC(C)C[P@H]CC(=O)O,25.9
CC(C)(C)[P@H]CC(=O)O,26.0
CP(C)O[C@H]1CCOC1,41.0
COCC[P@H]CC(C)=O,55.5

### C13H19BrF3N3O2

isomer,enthalpy above the lowest of these (kcal/mol)
C[C@H](NCc1nonc1Br)[C@H]1CCC[C@@H](OC(F)(F)F)CC1,0.0
C[C@H](NCc1nonc1Br)[C@@H]1CCC[C@@H](OC(F)(F)F)CC1,0.3
C[C@H](NCc1nonc1Br)[C@@H]1CCC[C@H](OC(F)(F)F)CC1,0.8
C[C@H](NCc1nonc1Br)[C@H]1CCC[C@H](OC(F)(F)F)CC1,0.9

### C10H16N2

isomer,enthalpy above the lowest of these (kcal/mol)
C=C[C@H](N/C=C\CC#N)C(C)C,0.0
C=C[C@H](N/C=C/CC#N)C(C)C,1.1